Bonds broken and formed (computed, gas phase, 298.15 K, bond dissociation enthalpies in kJ/mol, ±1.9 kJ/mol)

ClC1CN=NN1 + C (methane) → CC1(Cl)CN=NN1 + [H][H] (hydrogen): ΔH 35.5 kJ/mol
  broken: C-H in ClC1CN=NN1 400.1, C-H in C (methane) 438.0
  formed: C-C in CC1(Cl)CN=NN1 367.2, H-H in [H][H] (hydrogen) 435.4

ClCN1CCN=N1 + Br (hydrogen bromide) → BrN1CCN=N1 + CCl (chloromethane): ΔH 113.3 kJ/mol
  broken: N-C in ClCN1CCN=N1 331.6, Br-H in Br (hydrogen bromide) 364.7
  formed: N-Br in BrN1CCN=N1 168.2, C-H in CCl (chloromethane) 414.8